# Calculated geometry of C=Cc1ccccc1N(C)c1ccc[nH]1, C13H14N2 (isolated molecules, Å, at the energy minimum)

29
C=Cc1ccccc1N(C)c1ccc[nH]1
N -2.0438 -1.0055 -1.0267
C 0.2995 1.0797 -1.2467
H 3.9688 -0.7021 1.7639
H -3.2293 1.0759 1.1841
H -1.3285 0.0236 2.6254
C -3.3513 -0.9145 -1.4432
C 3.1072 -1.3293 1.9484
C -3.0517 0.3933 0.3724
C -1.8519 -0.2072 0.0668
H 1.2084 2.1240 -2.8796
H -5.0417 0.2041 -0.6431
H 0.3791 0.4498 2.4212
C 1.9777 -1.2004 1.2459
C 0.4937 0.2260 -0.1594
C 1.7790 -0.2598 0.1353
N -0.5955 -0.1548 0.6808
H 3.8293 -0.2581 -0.4784
H -0.6979 1.4432 -1.4567
H -1.3223 -1.5500 -1.4610
H 3.4876 1.2791 -2.3746
H 1.1199 -1.8135 1.4962
C -0.6093 0.5171 1.9751
H 3.1882 -2.0635 2.7361
C 1.3714 1.4609 -2.0417
H -0.8802 1.5747 1.8799
C 2.6505 0.9940 -1.7537
C 2.8439 0.1406 -0.6777
H -3.6989 -1.4611 -2.3004
C -4.0021 -0.0662 -0.5886

Rotational constants (GHz): 1.089, 0.429, 0.352